Proton affinities, computed (isolated molecules, 298.15 K, ±2 kJ/mol)

ONCc1cnc[nH]1

| ion formed | atom | proton affinity (kJ/mol) |
| --- | --- | --- |
| ONCc1c[nH+]c[nH]1 | N | 967 |
| O[NH2+]Cc1cnc[nH]1 | N | 863 |
| [OH2+]NCc1cnc[nH]1 | O | 767 |

CC(=O)COC(=O)c1cccc(C(C)(C)C)c1

| ion formed | atom | proton affinity (kJ/mol) |
| --- | --- | --- |
| CC(=O)COC(=[OH+])c1cccc(C(C)(C)C)c1 | O | 883 |
| CC(=O)C[OH+]C(=O)c1cccc(C(C)(C)C)c1 | O | 814 |